# Computed acidities (isolated molecules, 298.15 K, from a machine-learned potential, ±2 kJ/mol)

## O=[N+]([O-])c1cscc1O

ion formed	atom	deprotonation enthalpy (kJ/mol)
O=[N+]([O-])c1cscc1[O-]	O	1428.9

## O=[N+]([O-])c1cscc1S

ion formed	atom	deprotonation enthalpy (kJ/mol)
O=[N+]([O-])c1cscc1[S-]	S	1391.0

## OCc1cscc1CO

ion formed	atom	deprotonation enthalpy (kJ/mol)
[O-]Cc1cscc1CO	O	1477.6